Reaction thermochemistry, computed (gas phase, 298.15 K, ±3 kJ/mol)

| reaction | heat of reaction (kJ/mol) | Gibbs energy of reaction (kJ/mol) |
| --- | --- | --- |
| BrCCCCCBr + C = CCBr + CCCCBr | 12 | 0 |
| BrCCCCCBr + Cl = ClCCCCCBr + Br | 10 | 9 |
| BrCCCCCBr + ClCl = ClC(CBr)CCCBr + Cl | -127 | -123 |
| BrCCCCCBr = C=CCCCBr + Br | 69 | 23 |
| COC1CCCC(F)C1 + ClCl = COC1CCCC(F)C1Cl + Cl | -121 | -117 |
| COC1CCCC(F)C1 + ClCl = COC1CCCC(F)(Cl)C1 + Cl | -138 | -134 |
| NC(=O)CNS(=O)(=O)C[N+](=O)[O-] + O = N + O=C(O)CNS(=O)(=O)C[N+](=O)[O-] | 10 | 9 |
| NC(=O)CNS(=O)(=O)C[N+](=O)[O-] + ClCl = NC(=O)CNS(=O)(=O)C(Cl)[N+](=O)[O-] + Cl | -85 | -83 |
| NC(=O)CNS(=O)(=O)C[N+](=O)[O-] + 3 [H][H] = NCS(=O)(=O)NCC(N)=O + 2 O | -468 | -458 |
| NC(=O)CNS(=O)(=O)C[N+](=O)[O-] + C = CCNS(=O)(=O)C[N+](=O)[O-] + NC=O | 36 | 22 |
| CC(=O)NC=CCN(C)C + BrBr = CC(=O)NC(Br)C(Br)CN(C)C | -105 | -56 |
| CC(=O)NC=CCN(C)C + Br = CC(=O)NCC(Br)CN(C)C | -47 | -3 |
| CC(=O)NC=CCN(C)C + O = CC(=O)O + CN(C)CC=CN | 21 | 16 |
| CC(=O)NC=CCN(C)C + C=CC=C = CC(=O)NC1CC=CCC1CN(C)C | -154 | -91 |
| N#Cc1ccc2cccc(N)c2c1 + ClCl = N#Cc1cc2c(N)cccc2cc1Cl + Cl | -114 | -112 |
| N#Cc1ccc2cccc(N)c2c1 + O[N+](=O)[O-] = N#Cc1cc([N+](=O)[O-])c2cccc(N)c2c1 + O | -102 | -96 |
| N#Cc1ccc2cccc(N)c2c1 + C = C#N + Cc1ccc2cccc(N)c2c1 | 39 | 35 |
| N#Cc1ccc2cccc(N)c2c1 + O[N+](=O)[O-] = N#Cc1ccc2ccc([N+](=O)[O-])c(N)c2c1 + O | -132 | -126 |
| CCCN=CC[N+](=O)[O-] + ClCl = CC(Cl)CN=CC[N+](=O)[O-] + Cl | -131 | -128 |
| CCCN=CC[N+](=O)[O-] + ClCl = CCCN=CC(Cl)[N+](=O)[O-] + Cl | -100 | -98 |
| CCCN=CC[N+](=O)[O-] + [H][H] = CCCNCC[N+](=O)[O-] | -93 | -55 |
| CCCN=CC[N+](=O)[O-] + 3 [H][H] = CCCN=CCN + 2 O | -442 | -430 |